**Reaction enthalpies from bond strengths, computed (gas phase, 298.15 K, bond dissociation enthalpies in kJ/mol, ±2 kJ/mol)**

c1ccc(-c2ccncn2)cc1 + hydrogen chloride (Cl) -> Clc1nccc(-c2ccccc2)n1 + hydrogen ([H][H]); broken C-H in c1ccc(-c2ccncn2)cc1 454, Cl-H in hydrogen chloride (Cl) 431; formed C-Cl in Clc1nccc(-c2ccccc2)n1 390, H-H in hydrogen ([H][H]) 435; ΔH 885 - 825 = 60 kJ/mol